Computed effects of one substituent (gas phase):

**Length of the C-C bond**

{"substituent": "nitro", "molecule": "CN(C[N+](=O)[O-])C(=O)CN", "length_of_the_c_c_bond_angstrom": 1.523}
{"substituent": "acetamido", "molecule": "CC(=O)NCN(C)C(=O)CN", "length_of_the_c_c_bond_angstrom": 1.526}
{"substituent": "hydroxymethyl", "molecule": "CN(CCO)C(=O)CN", "length_of_the_c_c_bond_angstrom": 1.529}
{"substituent": "fluoro", "molecule": "CN(CF)C(=O)CN", "length_of_the_c_c_bond_angstrom": 1.530}
{"substituent": "cyclopropyl", "molecule": "CN(CC1CC1)C(=O)CN", "length_of_the_c_c_bond_angstrom": 1.530}
{"substituent": "phenyl", "molecule": "CN(Cc1ccccc1)C(=O)CN", "length_of_the_c_c_bond_angstrom": 1.531}
{"substituent": "vinyl", "molecule": "C=CCN(C)C(=O)CN", "length_of_the_c_c_bond_angstrom": 1.531}
{"substituent": "methoxy", "molecule": "COCN(C)C(=O)CN", "length_of_the_c_c_bond_angstrom": 1.533}

**Length of the C=N bond**

{"substituent": "chloro", "molecule": "COC(=O)CC(=N)OCCl", "length_of_the_c_n_bond_angstrom": 1.262}
{"substituent": "chloromethyl", "molecule": "COC(=O)CC(=N)OCCCl", "length_of_the_c_n_bond_angstrom": 1.262}
{"substituent": "ethynyl", "molecule": "C#CCOC(=N)CC(=O)OC", "length_of_the_c_n_bond_angstrom": 1.262}
{"substituent": "H", "molecule": "COC(=N)CC(=O)OC", "length_of_the_c_n_bond_angstrom": 1.263}
{"substituent": "cyclobutyl", "molecule": "COC(=O)CC(=N)OCC1CCC1", "length_of_the_c_n_bond_angstrom": 1.263}
{"substituent": "2-hydroxyethyl", "molecule": "COC(=O)CC(=N)OCCCO", "length_of_the_c_n_bond_angstrom": 1.271}

{"substituent": "chloro", "molecule": "N=C(CCl)OCN", "length_of_the_c_n_bond_angstrom": 1.265}
{"substituent": "carboxy", "molecule": "N=C(CC(=O)O)OCN", "length_of_the_c_n_bond_angstrom": 1.266}
{"substituent": "methoxy", "molecule": "COCC(=N)OCN", "length_of_the_c_n_bond_angstrom": 1.266}
{"substituent": "methylsulfonyl", "molecule": "CS(=O)(=O)CC(=N)OCN", "length_of_the_c_n_bond_angstrom": 1.268}
{"substituent": "dimethylamino", "molecule": "CN(C)CC(=N)OCN", "length_of_the_c_n_bond_angstrom": 1.269}
{"substituent": "propargyl", "molecule": "C#CCCC(=N)OCN", "length_of_the_c_n_bond_angstrom": 1.269}
{"substituent": "methoxymethyl", "molecule": "COCCC(=N)OCN", "length_of_the_c_n_bond_angstrom": 1.269}
{"substituent": "H", "molecule": "CC(=N)OCN", "length_of_the_c_n_bond_angstrom": 1.273}